## Geometry (calculated, isolated molecules, Å, at the energy minimum)

### CN(C)[C@@]12CCCC[C@@H]1[C@H](CCc1ccc3ccccc3c1)ON2, C21H28N2O

52
C21H28N2O
H -1.863 1.564 0.715
H -3.786 -0.984 -1.293
H -0.880 -3.586 0.680
C 2.970 -0.041 -1.504
H 0.880 -1.612 -1.743
H 0.145 1.961 -0.720
H -1.888 -4.329 -1.320
H 2.576 -1.970 0.375
C -2.982 -0.447 -0.786
C 2.527 1.403 0.499
H 2.022 -0.020 -3.432
N -1.649 -0.927 -2.778
C 2.670 0.147 -0.041
H -0.041 -0.299 0.038
C 0.549 -0.609 -2.030
N -1.369 -2.362 -0.919
H 1.925 -1.701 2.729
H 1.438 4.031 4.117
C 2.139 1.592 1.847
O -0.274 -0.731 -3.203
H -2.335 -3.173 -2.584
C -3.174 1.060 -0.914
H 1.507 1.293 -2.391
H 3.311 -1.065 -1.670
C -1.639 -0.967 -1.311
C -1.295 -2.592 0.513
H -3.292 -3.283 -1.088
C 1.757 0.231 -2.404
H 1.333 -0.223 4.632
C 1.507 0.647 4.011
C 2.457 -0.979 0.793
H -2.123 2.881 -0.419
C -0.414 -0.095 -0.964
C 2.088 -0.832 2.106
H -0.640 -1.874 1.001
H -3.309 1.346 -1.962
C -0.711 1.398 -1.095
H 3.784 0.620 -1.802
H -0.821 1.660 -2.152
C 1.962 2.886 2.400
H 2.140 3.750 1.773
H 1.034 2.044 5.547
C 1.907 0.457 2.665
H -2.276 -2.560 1.010
H 2.696 2.278 -0.119
C -2.278 -3.331 -1.513
H -2.088 -0.050 -3.044
C 1.571 3.041 3.705
C -1.974 1.803 -0.347
H -3.045 -0.710 0.271
C 1.341 1.909 4.520
H -4.091 1.349 -0.399

Rotational constants (GHz): 0.382, 0.174, 0.163

### CN(C)[C@@]12CCCCC[C@@H]1[C@H](B(O)O)NCO2, C11H23BN2O3

40
C11H23BN2O3
C 1.937 -0.961 -1.370
H 1.789 0.986 1.303
H 3.586 -0.131 -0.294
H -0.669 3.457 1.139
H -0.053 1.683 2.844
N -1.129 1.367 1.021
H 3.542 0.328 -1.983
H 1.740 1.907 -1.602
H 0.059 -0.894 1.551
C -1.579 0.372 -1.598
H -0.837 -1.449 -1.988
H -1.655 0.619 -2.655
H 1.218 -0.653 -2.130
B -1.506 -2.907 0.265
N -1.580 -1.055 -1.419
H -2.488 -3.111 -1.353
H -2.431 0.781 -1.053
H -0.997 0.181 2.765
H 1.109 2.498 0.745
H -1.416 2.909 -0.370
H 2.503 -1.797 -1.787
H 0.949 -2.514 -0.265
H -1.814 1.723 2.941
C -0.974 1.224 2.460
C 0.007 -0.745 0.474
C 1.308 1.467 0.447
H -2.118 -0.867 0.556
O -0.377 1.002 -1.161
C -1.401 2.762 0.705
H 2.008 -1.521 0.677
C 1.243 -1.474 -0.102
H 3.063 2.221 -0.498
C 2.914 0.179 -1.102
C 2.270 1.508 -0.738
C -0.046 0.775 0.206
C -1.314 -1.364 -0.002
H -2.379 3.022 1.110
O -1.027 -3.465 1.412
O -2.190 -3.673 -0.628
H -1.261 -4.393 1.479

Rotational constants (GHz): 0.622, 0.408, 0.335

### CN(C)[C@@]12CCCCC[C@H]1[C@H](B(O)O)NCO2, C11H23BN2O3

40
C11H23BN2O3
H 1.036 1.233 -3.049
C -1.831 -0.123 -0.278
H 0.186 2.483 0.276
C -0.435 -0.604 0.154
H 0.791 -4.090 -0.103
H 1.236 -2.146 1.672
H -0.072 -1.622 -1.698
H -2.616 -2.490 -0.703
C -2.222 1.302 0.096
H -2.669 1.003 2.177
H 3.252 1.001 -0.253
H -1.964 -0.255 -1.355
H -3.275 1.440 -0.160
C -2.033 1.650 1.569
C 0.008 -1.861 -0.632
H -2.407 2.665 1.716
H -0.423 2.377 2.802
H 2.410 2.467 -0.794
H 3.108 1.359 -1.981
C 0.502 1.209 -2.099
H -0.545 -0.892 1.203
C 0.756 0.389 0.221
O 1.744 -0.247 1.036
O -0.148 -4.327 -0.069
H -0.404 0.649 2.625
C 2.600 1.409 -1.018
H 0.203 2.241 -1.866
O -2.190 -3.310 -0.459
B -0.833 -3.201 -0.369
C -0.579 1.577 2.078
H -2.553 -0.786 0.209
N 1.376 0.619 -1.101
N 1.440 -2.171 -0.379
H -1.672 2.010 -0.523
C 0.469 1.697 0.978
H 2.891 -1.905 1.082
C 1.845 -1.669 0.900
H 1.990 -1.693 -1.081
H -0.394 0.613 -2.238
H 1.421 1.997 1.415

Rotational constants (GHz): 0.614, 0.422, 0.332

### CN(C)[C@@]12CCCCC[C@@H]1CCN2, C11H22N2

35
C11H22N2
C 0.105 -2.696 1.293
H -1.790 -0.147 -1.231
C -0.221 0.951 -2.182
H 0.322 -2.163 2.232
H 2.066 1.386 -0.002
H -0.489 0.870 -3.237
H 1.436 -2.063 -0.985
H 0.161 -0.108 1.808
H -0.476 -3.581 1.547
H -0.402 2.118 1.801
H -0.691 -1.154 -2.142
H -1.896 2.168 -1.631
H -2.445 -2.519 1.215
C 2.392 -0.705 0.302
C 1.841 0.637 0.756
C -0.554 1.622 0.838
H 3.370 -0.623 -0.170
H 2.481 -1.388 1.157
H 1.045 -3.029 0.863
C -0.736 -0.296 -1.468
C -1.941 -1.589 0.954
C -0.320 2.657 -0.261
C 0.333 0.374 0.840
N -0.662 -1.911 0.340
H -2.585 -1.046 0.270
C 0.053 -0.730 -0.227
H -1.604 1.317 0.822
C -0.804 2.255 -1.647
H -1.837 -0.998 1.877
N 1.390 -1.103 -0.676
H -0.572 3.064 -2.343
H -0.835 3.575 0.031
H 2.256 0.973 1.706
H 0.741 2.914 -0.307
H 0.870 0.969 -2.144

Rotational constants (GHz): 1.141, 0.704, 0.623

### CN(C)[C@@]12CCCCC[C@H]1CCN2, C11H22N2

35
C11H22N2
H 0.660 -3.372 -0.274
H -1.410 0.563 -2.002
C -0.740 1.006 0.010
H -1.899 -1.152 -1.101
H -0.143 -0.482 2.694
N -0.753 -0.443 1.891
H -1.014 2.231 -1.688
C 0.737 -2.507 0.381
H -1.906 -2.162 0.359
H -2.685 0.095 2.558
H 1.388 1.128 1.527
H 2.726 1.633 -1.954
H 2.477 -0.547 -0.777
H -2.792 0.283 0.142
C 1.884 1.442 -1.286
H 1.895 -0.539 1.616
H 0.821 -0.062 -2.367
C -0.005 -0.207 0.640
H -1.237 -2.775 -1.167
C 1.441 0.200 0.952
C 0.693 0.995 -2.138
N -0.001 -1.403 -0.222
C -0.685 1.205 -1.499
C 2.347 0.405 -0.258
C -2.131 0.992 0.639
H -2.607 1.972 0.612
H 0.711 1.533 -3.087
H -0.240 1.873 0.454
H -1.503 1.406 2.654
H 0.337 -2.787 1.365
H 1.669 2.395 -0.792
H 3.332 0.698 0.113
H 1.792 -2.267 0.483
C -1.337 -1.891 -0.540
C -1.824 0.543 2.060

Rotational constants (GHz): 1.025, 0.787, 0.671

### CN(C)[C@@]12CCCCS[C@@H](C(F)(F)F)[C@]13CCCC[C@@H]3O2, C15H24F3NOS

45
C15H24F3NOS
C -0.863 -0.366 -0.094
C -0.483 -2.649 0.832
C 0.593 1.409 -1.338
H -2.569 2.598 0.691
C -1.941 0.717 -0.061
H 0.919 -2.016 -1.004
C 2.444 -0.818 1.235
C -0.078 1.125 2.667
H 0.140 1.311 3.718
H -0.997 -3.154 0.008
H -2.185 1.404 2.824
H 1.621 0.311 -4.439
H 2.551 0.793 -0.019
H -0.871 2.540 0.327
H -0.174 0.055 2.523
C 1.030 0.315 -3.523
C -1.679 1.972 0.785
F 1.769 -1.384 2.235
N -0.981 -1.288 1.039
C 1.098 -1.048 -2.859
H 0.000 0.553 -3.800
H -0.401 1.592 -1.736
C 0.548 -1.102 -1.452
H 2.556 1.110 -2.231
O -0.899 -1.079 -1.372
H -0.660 -3.207 1.748
H 0.846 2.255 -0.702
H 2.146 -1.359 -2.798
H -3.060 -1.827 0.965
H 0.577 -1.812 -3.440
H -1.290 2.890 2.648
C 1.733 0.344 0.554
C 1.533 1.355 -2.537
H -2.214 -2.088 2.494
H 1.573 2.344 -2.995
C -1.358 1.865 2.276
C 0.604 0.114 -0.479
C -2.306 -1.411 1.646
H -2.666 -0.464 2.031
H 0.583 -2.679 0.658
H -2.065 1.044 -1.091
F 3.612 -0.406 1.739
H -2.897 0.272 0.199
F 2.745 -1.792 0.354
S 1.412 1.659 1.776

Rotational constants (GHz): 0.340, 0.318, 0.268